Bonds broken and formed, computed (isolated molecules, 298.15 K, bond dissociation enthalpies in kcal/mol, machine-learned potential, ±0.5 kcal/mol)

O=C(CCCO)CC(O)Cl + OO (hydrogen peroxide) → OC(O)Cl + O=C(CO)CCCO: ΔH -54.9 kcal/mol
  broken: C-C in O=C(CCCO)CC(O)Cl 85.0, O-O in OO (hydrogen peroxide) 50.1
  formed: C-O in OC(O)Cl 99.3, C-O in O=C(CO)CCCO 90.7